Bonds broken and formed, computed (gas phase, 298.15 K, bond dissociation enthalpies in kJ/mol, ±3 kJ/mol):

c1csc(-c2ccn[nH]2)c1 + C (methane) → Cc1cc(-c2cccs2)[nH]n1 + [H][H] (hydrogen)
Broken: C-H in c1csc(-c2ccn[nH]2)c1 490, C-H in C (methane) 438
Formed: C-C in Cc1cc(-c2cccs2)[nH]n1 458, H-H in [H][H] (hydrogen) 435
ΔH = 928 - 893 = 35 kJ/mol

Brc1ccc2c(-c3ccccc3)c[nH]c2c1 + Br (hydrogen bromide) → BrBr (bromine) + c1ccc(-c2c[nH]c3ccccc23)cc1
Broken: Br-C in Brc1ccc2c(-c3ccccc3)c[nH]c2c1 345, Br-H in Br (hydrogen bromide) 365
Formed: Br-Br in BrBr (bromine) 192, C-H in c1ccc(-c2c[nH]c3ccccc23)cc1 473
ΔH = 710 - 665 = 45 kJ/mol

C#Cc1c[nH]c2cc(C(=O)O)ccc12 + ClCl (chlorine) → C#CCl (chloroacetylene) + O=C(O)c1ccc2c(Cl)c[nH]c2c1
Broken: C-C in C#Cc1c[nH]c2cc(C(=O)O)ccc12 620, Cl-Cl in ClCl (chlorine) 242
Formed: C-Cl in C#CCl (chloroacetylene) 459, C-Cl in O=C(O)c1ccc2c(Cl)c[nH]c2c1 426
ΔH = 862 - 885 = -23 kJ/mol

C#Cc1c[nH]c2cc(C(C)(C)C)ccc12 + ClCl (chlorine) → Cl (hydrogen chloride) + C#Cc1c(Cl)[nH]c2cc(C(C)(C)C)ccc12
Broken: H-C in C#Cc1c[nH]c2cc(C(C)(C)C)ccc12 502, Cl-Cl in ClCl (chlorine) 242
Formed: H-Cl in Cl (hydrogen chloride) 431, C-Cl in C#Cc1c(Cl)[nH]c2cc(C(C)(C)C)ccc12 428
ΔH = 744 - 859 = -115 kJ/mol